Proton affinities, computed (isolated molecules, 298.15 K, ±0.02 eV)

**O=C1CCCC1C1CO1**

ion formed	atom	proton affinity (eV)
[OH+]=C1CCCC1C1CO1	O	8.991
O=C1CCCC1C1C[OH+]1	O	8.974

**ON=C(CS)C1CC1**

ion formed	atom	proton affinity (eV)
O[NH+]=C(CS)C1CC1	N	9.327
ON=C(C[SH2+])C1CC1	S	8.370
[OH2+]N=C(CS)C1CC1	O	8.320